Conformers, calculated (isolated molecules, atoms numbered as in the SMILES, hydrogens last, from a machine-learned potential, ±0.1 kcal/mol)

CCC(=O)OC[N+](=O)[O-]

conformer	shape	energy above the lowest (kcal/mol)
1	C1-C2-C3-O4 -1°; C2-C3-O5-C6 175°; C3-O5-C6-N7 -79°; O5-C6-N7-O8 4°	0.00
2	C1-C2-C3-O4 -101°; C2-C3-O5-C6 -173°; C3-O5-C6-N7 80°; O5-C6-N7-O8 176°	0.62
3	C1-C2-C3-O4 -104°; C2-C3-O5-C6 179°; C3-O5-C6-N7 -80°; O5-C6-N7-O8 3°	1.12

CCC(=O)OC[SiH3]

conformer	shape	energy above the lowest (kcal/mol)
1	C1-C2-C3-O4 0°; C2-C3-O5-C6 -180°; C3-O5-C6-Si7 180°	0.00
2	C1-C2-C3-O4 2°; C2-C3-O5-C6 -179°; C3-O5-C6-Si7 -86°	0.40
3	C1-C2-C3-O4 99°; C2-C3-O5-C6 176°; C3-O5-C6-Si7 -84°	1.10
4	C1-C2-C3-O4 -99°; C2-C3-O5-C6 -178°; C3-O5-C6-Si7 -87°	1.24
5	C1-C2-C3-O4 0°; C2-C3-O5-C6 0°; C3-O5-C6-Si7 180°	7.14

CCC(=O)OCc1ccc(C#N)cc1

conformer	shape	energy above the lowest (kcal/mol)
1	C1-C2-C3-O4 -7°; C2-C3-O5-C6 177°; C3-O5-C6-C7 -85°; O5-C6-C7-C8 97°	0.00
2	C1-C2-C3-O4 -92°; C2-C3-O5-C6 -174°; C3-O5-C6-C7 84°; O5-C6-C7-C8 83°	0.63
3	C1-C2-C3-O4 2°; C2-C3-O5-C6 -180°; C3-O5-C6-C7 -177°; O5-C6-C7-C8 36°	0.85
4	C1-C2-C3-O4 -109°; C2-C3-O5-C6 180°; C3-O5-C6-C7 -85°; O5-C6-C7-C8 -82°	0.90
5	C1-C2-C3-O4 0°; C2-C3-O5-C6 -180°; C3-O5-C6-C7 180°; O5-C6-C7-C8 -90°	0.97